Conformers, calculated (isolated molecules, atoms numbered as in the SMILES, hydrogens last, ±0.4 kJ/mol)

**C#CC/C=C/c1cccs1**

conformer	shape	relative energy (kJ/mol)
1	C2-C3-C4-C5 0°; C4-C5-C6-C7 180°	0.0
2	C2-C3-C4-C5 123°; C4-C5-C6-C7 177°	3.2
3	C2-C3-C4-C5 0°; C4-C5-C6-C7 0°	5.0
4	C2-C3-C4-C5 121°; C4-C5-C6-C7 2°	7.8

**C#CCC/C=C/C(N)=O**

conformer	shape	relative energy (kJ/mol)
1	C2-C3-C4-C5 -179°; C3-C4-C5-C6 -119°; C5-C6-C7-N8 180°; C6-C7-N8-H17 -6°	0.0
2	C2-C3-C4-C5 -68°; C3-C4-C5-C6 1°; C5-C6-C7-N8 -178°; C6-C7-N8-H17 174°	0.4
3	C2-C3-C4-C5 180°; C3-C4-C5-C6 0°; C5-C6-C7-N8 180°; C6-C7-N8-H17 1°	0.5
4	C2-C3-C4-C5 -66°; C3-C4-C5-C6 115°; C5-C6-C7-N8 178°; C6-C7-N8-H17 -175°	0.6
5	C2-C3-C4-C5 63°; C3-C4-C5-C6 122°; C5-C6-C7-N8 179°; C6-C7-N8-H17 -178°	1.2

**C#CCC/C=C\C(N)=O**

conformer	shape	relative energy (kJ/mol)
1	C2-C3-C4-C5 -61°; C3-C4-C5-C6 -89°; C5-C6-C7-N8 -168°; C6-C7-N8-H17 11°	0.0
2	C2-C3-C4-C5 64°; C3-C4-C5-C6 -115°; C5-C6-C7-N8 45°; C6-C7-N8-H17 16°	1.2
3	C2-C3-C4-C5 174°; C3-C4-C5-C6 89°; C5-C6-C7-N8 164°; C6-C7-N8-H17 -14°	2.5
4	C2-C3-C4-C5 -63°; C3-C4-C5-C6 135°; C5-C6-C7-N8 -163°; C6-C7-N8-H17 17°	4.6

**C#CCC/C=C\C1CC1**

conformer	shape	relative energy (kJ/mol)
1	C2-C3-C4-C5 -61°; C3-C4-C5-C6 -113°; C5-C6-C7-C8 145°	0.0
2	C2-C3-C4-C5 178°; C3-C4-C5-C6 117°; C5-C6-C7-C8 -125°	6.0
3	C2-C3-C4-C5 66°; C3-C4-C5-C6 -125°; C5-C6-C7-C8 82°	7.0
4	C2-C3-C4-C5 -177°; C3-C4-C5-C6 -114°; C5-C6-C7-C8 -146°	7.5

**C#CCC/C=C/C=O**

conformer	shape	relative energy (kJ/mol)
1	C2-C3-C4-C5 61°; C3-C4-C5-C6 122°; C5-C6-C7-O8 180°	0.0
2	C2-C3-C4-C5 -180°; C3-C4-C5-C6 0°; C5-C6-C7-O8 -180°	1.3
3	C2-C3-C4-C5 64°; C3-C4-C5-C6 -119°; C5-C6-C7-O8 180°	1.8
4	C2-C3-C4-C5 178°; C3-C4-C5-C6 118°; C5-C6-C7-O8 179°	1.8
5	C2-C3-C4-C5 -68°; C3-C4-C5-C6 -2°; C5-C6-C7-O8 179°	2.4

**C#CCC/C=C\CCl**

conformer	shape	relative energy (kJ/mol)
1	C2-C3-C4-C5 -66°; C3-C4-C5-C6 102°; C5-C6-C7-Cl8 111°	0.0
2	C2-C3-C4-C5 -66°; C3-C4-C5-C6 103°; C5-C6-C7-Cl8 -128°	1.8
3	C2-C3-C4-C5 -62°; C3-C4-C5-C6 -122°; C5-C6-C7-Cl8 107°	2.0
4	C2-C3-C4-C5 -176°; C3-C4-C5-C6 -114°; C5-C6-C7-Cl8 111°	2.2
5	C2-C3-C4-C5 60°; C3-C4-C5-C6 113°; C5-C6-C7-Cl8 110°	2.8